Computed conformers (gas phase, atoms numbered as in the SMILES, hydrogens last, ±0.4 kJ/mol)

C#CCCN(C)/C=C/c1ccccc1:

conformer: shape | relative energy (kJ/mol)
1: C2-C3-C4-N5 179°; C3-C4-N5-C6 69°; C4-N5-C7-C8 150°; C7-C8-C9-C10 -20° | 0.00
2: C2-C3-C4-N5 -63°; C3-C4-N5-C6 -65°; C4-N5-C7-C8 -155°; C7-C8-C9-C10 -159° | 2.07
3: C2-C3-C4-N5 64°; C3-C4-N5-C6 66°; C4-N5-C7-C8 158°; C7-C8-C9-C10 -162° | 2.34
4: C2-C3-C4-N5 73°; C3-C4-N5-C6 -75°; C4-N5-C7-C8 -152°; C7-C8-C9-C10 23° | 2.74
5: C2-C3-C4-N5 -176°; C3-C4-N5-C6 -131°; C4-N5-C7-C8 -9°; C7-C8-C9-C10 -6° | 6.60

CC(C)C/C=C/C(=O)CC1CC1:

1: C1-C2-C4-C5 -172°; C2-C4-C5-C6 -120°; C5-C6-C7-O8 177°; C6-C7-C9-C10 -77°; C7-C9-C10-C11 -145° | 0.00
2: C1-C2-C4-C5 -175°; C2-C4-C5-C6 -119°; C5-C6-C7-O8 -178°; C6-C7-C9-C10 176°; C7-C9-C10-C11 -88° | 0.62
3: C1-C2-C4-C5 173°; C2-C4-C5-C6 122°; C5-C6-C7-O8 178°; C6-C7-C9-C10 -79°; C7-C9-C10-C11 -146° | 0.76
4: C1-C2-C4-C5 -174°; C2-C4-C5-C6 -120°; C5-C6-C7-O8 1°; C6-C7-C9-C10 174°; C7-C9-C10-C11 -159° | 1.19
5: C1-C2-C4-C5 63°; C2-C4-C5-C6 -120°; C5-C6-C7-O8 0°; C6-C7-C9-C10 -172°; C7-C9-C10-C11 89° | 1.27

CC(C)C/C=C\C(=O)CC1CC1:

1: C1-C2-C4-C5 -62°; C2-C4-C5-C6 -87°; C5-C6-C7-O8 15°; C6-C7-C9-C10 174°; C7-C9-C10-C11 -157° | 0.00
2: C1-C2-C4-C5 -61°; C2-C4-C5-C6 -87°; C5-C6-C7-O8 13°; C6-C7-C9-C10 172°; C7-C9-C10-C11 -90° | 0.05
3: C1-C2-C4-C5 -174°; C2-C4-C5-C6 -112°; C5-C6-C7-O8 18°; C6-C7-C9-C10 171°; C7-C9-C10-C11 -157° | 0.33
4: C1-C2-C4-C5 -171°; C2-C4-C5-C6 -115°; C5-C6-C7-O8 -25°; C6-C7-C9-C10 -66°; C7-C9-C10-C11 -144° | 0.65
5: C1-C2-C4-C5 67°; C2-C4-C5-C6 -107°; C5-C6-C7-O8 -15°; C6-C7-C9-C10 -81°; C7-C9-C10-C11 157° | 2.23

C=CCCC#CCN:

1: C1-C2-C3-C4 -121°; C2-C3-C4-C5 -62°; C6-C7-N8-H18 58° | 0.00
2: C1-C2-C3-C4 -120°; C2-C3-C4-C5 -63°; C6-C7-N8-H18 -58° | 0.04
3: C1-C2-C3-C4 -121°; C2-C3-C4-C5 -63°; C6-C7-N8-H18 57° | 0.08
4: C1-C2-C3-C4 117°; C2-C3-C4-C5 179°; C6-C7-N8-H18 -58° | 0.36
5: C1-C2-C3-C4 -116°; C2-C3-C4-C5 -179°; C6-C7-N8-H18 57° | 0.43

FC[C@H]1CC[C@H]([C@H]2CO2)C1:

1: F1-C2-C3-C4 -63°; C5-C6-C7-C8 -142° | 0.00
2: F1-C2-C3-C4 179°; C5-C6-C7-C8 -21° | 3.14
3: F1-C2-C3-C4 -174°; C5-C6-C7-C8 -142° | 3.15
4: F1-C2-C3-C4 -58°; C5-C6-C7-C8 96° | 3.16
5: F1-C2-C3-C4 63°; C5-C6-C7-C8 -38° | 6.87

FC[C@H]1CC[C@@H]([C@H]2CO2)C1:

1: F1-C2-C3-C4 61°; C5-C6-C7-C8 -22° | 0.00
2: F1-C2-C3-C4 -62°; C5-C6-C7-C8 -143° | 1.49
3: F1-C2-C3-C4 62°; C5-C6-C7-C8 -27° | 1.82
4: F1-C2-C3-C4 -59°; C5-C6-C7-C8 -147° | 1.95
5: F1-C2-C3-C4 63°; C5-C6-C7-C8 -148° | 2.23